# Calculated reaction enthalpies from bond strengths (isolated molecules, 298.15 K, bond dissociation enthalpies in kJ/mol, ±2 kJ/mol)

CC(=O)OC1CCN(O)C(=O)C1 + hydrogen bromide, Br -> O=C1CC(Br)CCN1O + acetic acid, CC(=O)O: ΔH -9 kJ/mol
  broken: C-O in CC(=O)OC1CCN(O)C(=O)C1 377, Br-H in hydrogen bromide, Br 365
  formed: C-Br in O=C1CC(Br)CCN1O 294, O-H in acetic acid, CC(=O)O 457

CC(C)OC(=O)CCF + hydrogen, [H][H] -> 2-propanol, CC(C)O + O=CCCF: ΔH 43 kJ/mol
  broken: O-C in CC(C)OC(=O)CCF 428, H-H in hydrogen, [H][H] 435
  formed: O-H in 2-propanol, CC(C)O 444, C-H in O=CCCF 376

methylcyclobutane, CC1CCC1 + water, O -> hydroxycyclobutane, OC1CCC1 + methane, C: ΔH 28 kJ/mol
  broken: C-C in methylcyclobutane, CC1CCC1 379, O-H in water, O 496
  formed: C-O in hydroxycyclobutane, OC1CCC1 409, C-H in methane, C 438

Fc1ccccc1C(F)(F)F + chloromethane, CCl -> Cc1cccc(F)c1C(F)(F)F + hydrogen chloride, Cl: ΔH -30 kJ/mol
  broken: C-H in Fc1ccccc1C(F)(F)F 479, C-Cl in chloromethane, CCl 350
  formed: C-C in Cc1cccc(F)c1C(F)(F)F 428, H-Cl in hydrogen chloride, Cl 431

CC(=O)OC(CS)=NO + ammonia, N -> hydroxylamine, NO + CC(=O)OC(=N)CS: ΔH 42 kJ/mol
  broken: O-N in CC(=O)OC(CS)=NO 273, N-H in ammonia, N 449
  formed: O-N in hydroxylamine, NO 266, N-H in CC(=O)OC(=N)CS 414

OB(O)C1C=COC=C1 + chlorine, ClCl -> hydrogen chloride, Cl + OB(O)C1(Cl)C=COC=C1: ΔH -136 kJ/mol
  broken: H-C in OB(O)C1C=COC=C1 284, Cl-Cl in chlorine, ClCl 242
  formed: H-Cl in hydrogen chloride, Cl 431, C-Cl in OB(O)C1(Cl)C=COC=C1 231

c1ccc(CCCCCCc2ccccc2)cc1 + methane, C -> ethylbenzene, CCc1ccccc1 + CCCCCc1ccccc1: ΔH 19 kJ/mol
  broken: C-C in c1ccc(CCCCCCc2ccccc2)cc1 329, C-H in methane, C 438
  formed: C-C in ethylbenzene, CCc1ccccc1 324, C-H in CCCCCc1ccccc1 424